# Vibrations (calculated, isolated molecules, harmonic)

## CN(C)CNC(=O)[C@H](N)O, C5H13N3O2

Vibrational wavenumbers, cm⁻¹: 45, 56, 84, 100, 203, 243, 258, 270, 291, 330, 367, 402, 444, 460, 482, 525, 584, 633, 659, 789, 849, 873, 895, 1007, 1064, 1074, 1082, 1117, 1123, 1148, 1190, 1204, 1240, 1260, 1312, 1327, 1380, 1387, 1408, 1445, 1467, 1480, 1486, 1488, 1500, 1512, 1528, 1571, 1674, 1742, 2950, 2965, 3019, 3072, 3076, 3084, 3121, 3139, 3143, 3502, 3592, 3611, 3685
Zero-point energy: 526 kJ/mol
Entropy at 298.15 K (vibrations below 60 cm^-1 counted as 60): 437.6 J/(mol K)
Rotational constants (GHz): 2.364, 0.757, 0.684

## CN(C)CNC(=O)[C@H](N)c1ccco1, C9H15N3O2

Vibrational wavenumbers, cm⁻¹: 21, 40, 48, 82, 104, 106, 188, 208, 247, 259, 262, 281, 304, 320, 386, 404, 447, 506, 571, 609, 630, 657, 693, 722, 750, 812, 830, 846, 860, 882, 898, 918, 940, 1029, 1052, 1063, 1072, 1077, 1090, 1103, 1123, 1154, 1188, 1193, 1238, 1240, 1270, 1296, 1324, 1328, 1367, 1381, 1404, 1422, 1443, 1465, 1484, 1488, 1499, 1515, 1529, 1548, 1556, 1642, 1656, 1752, 2958, 2976, 3052, 3070, 3073, 3080, 3117, 3136, 3141, 3260, 3271, 3292, 3505, 3594, 3596
Zero-point energy: 646 kJ/mol
Entropy at 298.15 K (vibrations below 60 cm^-1 counted as 60): 498.7 J/(mol K)
Rotational constants (GHz): 0.974, 0.528, 0.443

## CNC(=O)[C@H](N)C(=O)O, C4H8N2O3

Vibrational wavenumbers, cm⁻¹: 31, 66, 100, 163, 207, 247, 295, 337, 365, 439, 511, 581, 629, 690, 734, 813, 861, 895, 902, 958, 1116, 1147, 1159, 1193, 1198, 1261, 1280, 1305, 1386, 1453, 1483, 1504, 1519, 1600, 1667, 1714, 1835, 3040, 3055, 3128, 3164, 3372, 3492, 3566, 3601
Zero-point energy: 359 kJ/mol
Entropy at 298.15 K (vibrations below 60 cm^-1 counted as 60): 401.8 J/(mol K)
Rotational constants (GHz): 2.830, 1.161, 0.906